# Tautomers (computed, gas phase, 298.15 K, machine-learned potential, ±0.016 eV)

| tautomer A | tautomer B | ΔH (A to B) (eV) | ΔG (A to B) (eV) |
| --- | --- | --- | --- |
| NC(=CF)c1cccs1 | N=C(CF)c1cccs1 | -0.045 | -0.044 |
| NC=C(N)C1CCC1 | N=C(CN)C1CCC1 | -0.027 | -0.023 |
| N=CC(N)C1CCC1 | N=C(CN)C1CCC1 | -0.123 | -0.138 |
| NCC(N)=C1CCC1 | N=C(CN)C1CCC1 | -0.156 | -0.138 |